Vibrations (calculated, isolated molecules, harmonic):

CS[C@@]12CC[C@H](SCBr)[C@H]([N+](=O)[O-])[C@@H]1CCS2, C10H16BrNO2S3:

Vibrational wavenumbers, cm⁻¹: 29, 39, 58, 74, 77, 95, 127, 153, 161, 183, 193, 196, 214, 240, 261, 268, 298, 344, 350, 367, 394, 442, 476, 494, 530, 579, 602, 648, 687, 708, 728, 743, 755, 794, 821, 838, 848, 874, 905, 922, 959, 974, 978, 989, 1005, 1038, 1043, 1062, 1099, 1122, 1142, 1156, 1202, 1206, 1208, 1219, 1243, 1275, 1295, 1310, 1320, 1340, 1348, 1353, 1363, 1371, 1377, 1402, 1406, 1442, 1475, 1483, 1490, 1491, 1500, 1506, 1607, 3034, 3041, 3047, 3059, 3060, 3060, 3070, 3090, 3092, 3112, 3114, 3125, 3133, 3134, 3146, 3195
Zero-point energy: 680.8 kJ/mol
Entropy at 298.15 K (vibrations below 60 cm^-1 counted as 60): 582.0 J/(mol K)
Rotational constants (GHz): 0.492, 0.154, 0.144

Clc1cc(-c2cccs2)no1, C7H4ClNOS:

Vibrational wavenumbers, cm⁻¹: 29, 89, 102, 209, 251, 322, 354, 439, 504, 540, 579, 638, 662, 698, 718, 765, 794, 846, 868, 918, 925, 944, 992, 1038, 1078, 1101, 1147, 1260, 1269, 1376, 1436, 1470, 1504, 1580, 1622, 3214, 3230, 3254, 3292
Zero-point energy: 251.6 kJ/mol
Entropy at 298.15 K (vibrations below 60 cm^-1 counted as 60): 401.1 J/(mol K)
Rotational constants (GHz): 3.135, 0.392, 0.348

COC(=O)/C(=C\c1ccc([N+](=O)[O-])cc1)C1CC1, C13H13NO4:

Vibrational wavenumbers, cm⁻¹: 27, 38, 42, 52, 54, 76, 104, 133, 150, 169, 193, 216, 247, 295, 328, 367, 369, 405, 420, 474, 527, 529, 564, 634, 657, 685, 707, 760, 771, 799, 829, 841, 851, 855, 866, 877, 888, 924, 951, 988, 1000, 1007, 1034, 1054, 1078, 1087, 1122, 1134, 1135, 1154, 1183, 1202, 1202, 1216, 1229, 1241, 1277, 1326, 1342, 1371, 1385, 1424, 1439, 1473, 1478, 1496, 1505, 1516, 1534, 1581, 1646, 1649, 1694, 1779, 3065, 3148, 3148, 3155, 3160, 3169, 3184, 3188, 3189, 3233, 3234, 3236, 3249
Zero-point energy: 634.1 kJ/mol
Entropy at 298.15 K (vibrations below 60 cm^-1 counted as 60): 558.3 J/(mol K)
Rotational constants (GHz): 0.882, 0.211, 0.184

COC[C@@H]1CC1=O, C5H8O2:

Vibrational wavenumbers, cm⁻¹: 81, 100, 149, 225, 270, 361, 386, 513, 528, 721, 778, 871, 948, 960, 998, 1054, 1095, 1122, 1138, 1178, 1185, 1228, 1297, 1357, 1402, 1430, 1483, 1503, 1505, 1519, 1908, 2978, 3007, 3080, 3094, 3126, 3149, 3156, 3223
Zero-point energy: 323.6 kJ/mol
Entropy at 298.15 K (vibrations below 60 cm^-1 counted as 60): 358.4 J/(mol K)
Rotational constants (GHz): 4.455, 2.017, 1.492